**Acidities (calculated, isolated molecules, 298.15 K, ±2 kJ/mol)**

COC(=O)Cc1cccc(C=[N+]=[N-])c1:

ion formed: atom; deprotonation enthalpy (kJ/mol)
COC(=O)[CH-]c1cccc(C=[N+]=[N-])c1: C; 1458

CN1CNCC(C(F)(F)F)([Si](C)(C)C)C1:

CN1C[N-]CC(C(F)(F)F)([Si](C)(C)C)C1: N; 1594